A relaxed molecule, calculated positions (Å). Atoms in the order of the SMILES, hydrogens last

N1: at (0.202, 0.519, -1.088)
C2: at (-0.488, 0.050, 0.003)
O3: at (-1.664, 0.178, 0.198)
N4: at (0.406, -0.634, 0.877)
F5: at (-0.248, -0.919, 2.070)
H6: at (1.017, 0.004, -1.375)
H7: at (-0.394, 0.830, -1.836)
H8: at (1.172, -0.028, 1.152)

SMILES: NC(=O)NF